Isomers, computed (gas phase, 298.15 K)

**C12H20N4O3S3 (±4 kJ/mol)**

isomer: ΔH relative to the lowest isomer listed (kJ/mol)
- CC(=O)c1n[nH]c(CS[C@H]2C[C@@H](S)CC[C@H](S(N)(=O)=O)C2)n1: 0.0
- CC(=O)NS(=O)(=O)[C@H]1CCCN[C@@H]1[C@@H](S)N(C)c1ccns1: 51.2

**C9H9N3OS (±3 kJ/mol)**

- CSc1nc2ccc(C(N)=O)cc2[nH]1: 0.0
- CC(=O)Nc1ccc2nc(S)[nH]c2c1: 17.5
- CNc1cc(C(N)=O)cc2ncsc12: 24.7
- CC(=O)Nc1cc(C)cc2snnc12: 88.6
- N#Cc1ccc(NC(=S)NCO)cc1: 104.7
- Nc1cccc(COc2cnsn2)c1: 139.0
- C[S@](=O)c1cc(-c2ccncc2)[nH]n1: 243.5
- NCc1cccc(Oc2csnn2)c1: 250.4

**C12H14S (±1 kJ/mol)**

- C=CCS/C=C/c1ccc(C)cc1: 0.0
- C=CCS/C=C\c1ccc(C)cc1: 2.0

**C12H19N7O2S (±4 kJ/mol)**

- CC[C@H](C)c1nn[nH]c1[C@H](C)CS(=O)(=O)Nc1ncncn1: 0.0
- CC(C)C[C@H](C)c1nc(SCn2nnnc2CC(=O)O)n[nH]1: 4.3

**C5H4N2O (±1.5 kJ/mol)**

- O=Cc1cncnc1: 0.0
- N#CCC(=O)CC#N: 20.3
- Cc1coc(C#N)n1: 25.0
- O=Cc1cccnn1: 83.5
- C=C[C@H](C#N)OC#N: 170.3
- C#Cc1cc(N)no1: 242.9
- C#CCC(=O)C=[N+]=[N-]: 266.0
- C#C/C(CC#N)=N\O: 299.6

**C7H13NO (±0.8 kJ/mol)**

- C=C(C)C/C(=N\C)OC: 0.0
- C=C(C)C/C(=N/C)OC: 17.2

**C10H10N2OS (±3 kJ/mol)**

- CSc1cccc2cc(C(N)=O)[nH]c12: 0.0
- CC(=O)Nc1cccc2cc(S)[nH]c12: 16.2
- N#Cc1ccc(CC(=O)SCN)cc1: 95.3
- OCCc1ccnc(-c2cccs2)n1: 100.3
- N#CCCOC(=S)Cc1ccncc1: 169.9

**C7H12ClNO3 (±0.9 kJ/mol)**

- CO/C(CCCl)=N/CCC(=O)O: 0.0
- CO/C(CCCl)=N\CCC(=O)O: 17.6